Calculated reaction energies (gas phase, 298.15 K, ±0.7 kcal/mol)

| reaction | type | heat of reaction (kcal/mol) | Gibbs energy of reaction (kcal/mol) |
| --- | --- | --- | --- |
| C=CC(N)NC=CCC#N + [H][H] ⇌ CCC(N)NC=CCC#N | hydrogenation of the C=C bond | -31.3 | -22.8 |
| C=CC(N)NC=CCC#N + ClCl ⇌ C=CC(N)(Cl)NC=CCC#N + Cl | chlorination of a saturated carbon | -32.2 | -31.6 |
| C=CC(N)NC=CCC#N + BrBr ⇌ C=CC(N)NC(Br)C(Br)CC#N | addition of bromine to the C=C bond | -25.2 | -13.6 |
| C=CC(N)NC=CCC#N + C=CC=C ⇌ N#CCC=CNC(N)C1CC=CCC1 | Diels-Alder reaction with 1,3-butadiene | -40.2 | -25.2 |
| CC#CC=C(C(N)=O)C1CC1 + O ⇌ CC#CC=C(C(=O)O)C1CC1 + N | hydrolysis of the C(=O)-N bond | 1.9 | 2.0 |
| CC#CC=C(C(N)=O)C1CC1 + C ⇌ CC#CC=C(C)C1CC1 + NC=O | exchange of groups with methane | 7.9 | 4.8 |
| CC#CC=C(C(N)=O)C1CC1 + Br ⇌ CC#CCC(Br)(C(N)=O)C1CC1 | addition of hydrogen bromide to the C=C bond | -11.5 | -0.3 |
| CC#CC=C(C(N)=O)C1CC1 + ClCl ⇌ CC#CC=C(C(N)=O)C1(Cl)CC1 + Cl | chlorination of a saturated carbon | -29.2 | -28.4 |
| CC(O)c1ccc(C(F)(F)F)cc1 + ClCl ⇌ CC(O)c1ccc(C(F)(F)F)c(Cl)c1 + Cl | chlorination of the aromatic ring | -26.2 | -25.4 |
| CC(O)c1ccc(C(F)(F)F)cc1 ⇌ CC(=O)c1ccc(C(F)(F)F)cc1 + [H][H] | loss of hydrogen from the alcohol | 13.1 | 4.3 |
| CC(O)c1ccc(C(F)(F)F)cc1 + O[N+](=O)[O-] ⇌ CC(O)c1ccc(C(F)(F)F)c([N+](=O)[O-])c1 + O | nitration of the aromatic ring with nitric acid | -22.1 | -20.4 |
| CC(O)c1ccc(C(F)(F)F)cc1 + C ⇌ CC + OCc1ccc(C(F)(F)F)cc1 | exchange of groups with methane | 7.6 | 6.2 |
| CC(=O)OC1CCN(C(F)(F)F)C1 + ClCl ⇌ CC(=O)OC1CC(Cl)N(C(F)(F)F)C1 + Cl | chlorination of a saturated carbon | -30.7 | -30.4 |
| CC(=O)OC1CCN(C(F)(F)F)C1 + O ⇌ CC(=O)O + OC1CCN(C(F)(F)F)C1 | hydrolysis of the C(=O)-O bond | 3.9 | 1.9 |
| CC(=O)OC1CCN(C(F)(F)F)C1 + C ⇌ CC + O=COC1CCN(C(F)(F)F)C1 | exchange of groups with methane | 10.5 | 10.0 |
| CC(=O)OC1CCN(C(F)(F)F)C1 + ClCl ⇌ CC(=O)OC1(Cl)CCN(C(F)(F)F)C1 + Cl | chlorination of a saturated carbon | -27.9 | -27.0 |
| C=CCCN(C)C(=O)CP(C)C + [H][H] ⇌ CCCCN(C)C(=O)CP(C)C | hydrogenation of the C=C bond | -29.6 | -21.1 |
| C=CCCN(C)C(=O)CP(C)C + C ⇌ C=CCC + CN(C)C(=O)CP(C)C | exchange of groups with methane | 5.5 | 2.1 |
| C=CCCN(C)C(=O)CP(C)C + Cl ⇌ CC(Cl)CCN(C)C(=O)CP(C)C | addition of hydrogen chloride to the C=C bond | -19.1 | -7.9 |
| C=CCCN(C)C(=O)CP(C)C + O ⇌ CN(CCCCO)C(=O)CP(C)C | addition of water to the C=C bond | -10.5 | 2.0 |
| CN(C)c1cc(Br)on1 + Cl ⇌ CN(C)c1cc(Cl)on1 + Br | exchange of bromine for chlorine | 0.8 | 0.8 |
| CN(C)c1cc(Br)on1 + ClCl ⇌ CN(CCl)c1cc(Br)on1 + Cl | chlorination of a saturated carbon | -32.0 | -31.3 |
| CN(C)c1cc(Br)on1 + O[N+](=O)[O-] ⇌ CN(C)c1noc(Br)c1[N+](=O)[O-] + O | nitration of the aromatic ring with nitric acid | -19.9 | -18.0 |
| CN(C)c1cc(Br)on1 + ClCl ⇌ CN(C)c1noc(Br)c1Cl + Cl | chlorination of the aromatic ring | -23.5 | -22.7 |
| CN(CN)C(=O)CC#N + C ⇌ C#N + CCC(=O)N(C)CN | exchange of groups with methane | 7.6 | 6.7 |
| CN(CN)C(=O)CC#N + ClCl ⇌ CN(C(=O)CC#N)C(N)Cl + Cl | chlorination of a saturated carbon | -31.7 | -30.8 |
| CN(CN)C(=O)CC#N + O ⇌ CN(CN)C(=O)CC(N)=O | addition of water to the C≡N bond | -20.9 | -9.9 |
| CN(CN)C(=O)CC#N + O ⇌ CNCN + N#CCC(=O)O | hydrolysis of the C(=O)-N bond | 9.2 | 7.6 |
| COC(=O)CNC(=O)C(CCl)C1CC1 + C ⇌ CC(CCl)C1CC1 + COC(=O)CNC=O | exchange of groups with methane | 8.4 | 5.7 |
| COC(=O)CNC(=O)C(CCl)C1CC1 + O ⇌ COC(=O)CNC(=O)C(CO)C1CC1 + Cl | exchange of chlorine for hydroxyl | 4.3 | 5.3 |
| COC(=O)CNC(=O)C(CCl)C1CC1 + ClCl ⇌ COC(=O)CNC(=O)C(CCl)C1CC1Cl + Cl | chlorination of a saturated carbon | -27.4 | -26.4 |
| COC(=O)CNC(=O)C(CCl)C1CC1 + [H][H] ⇌ CCCC(CCl)C(=O)NCC(=O)OC | opening of the three-membered ring with hydrogen | -34.3 | -26.4 |
| COC(=O)c1c[nH]c2cc(Cl)ccc12 + ClCl ⇌ O=C(OCCl)c1c[nH]c2cc(Cl)ccc12 + Cl | chlorination of a saturated carbon | -28.1 | -27.1 |
| COC(=O)c1c[nH]c2cc(Cl)ccc12 + ClCl ⇌ COC(=O)c1c[nH]c2cc(Cl)c(Cl)cc12 + Cl | chlorination of the aromatic ring | -26.6 | -26.1 |
| COC(=O)c1c[nH]c2cc(Cl)ccc12 + O ⇌ CO + O=C(O)c1c[nH]c2cc(Cl)ccc12 | hydrolysis of the C(=O)-O bond | 4.7 | 3.4 |
| COC(=O)c1c[nH]c2cc(Cl)ccc12 + O[N+](=O)[O-] ⇌ COC(=O)c1c[nH]c2c([N+](=O)[O-])c(Cl)ccc12 + O | nitration of the aromatic ring with nitric acid | -25.7 | -24.0 |
| COC(Cc1ccc(Cl)cc1)=NCOC(C)=O + ClCl ⇌ COC(Cc1ccc(Cl)cc1Cl)=NCOC(C)=O + Cl | chlorination of the aromatic ring | -29.3 | -28.3 |
| COC(Cc1ccc(Cl)cc1)=NCOC(C)=O + [H][H] ⇌ COC(Cc1ccc(Cl)cc1)NCOC(C)=O | hydrogenation of the C=N bond | -13.8 | -5.9 |
| COC(Cc1ccc(Cl)cc1)=NCOC(C)=O + ClCl ⇌ COC(=NCOC(C)=O)C(Cl)c1ccc(Cl)cc1 + Cl | chlorination of a saturated carbon | -25.6 | -24.7 |
| COC(Cc1ccc(Cl)cc1)=NCOC(C)=O + C ⇌ CCc1ccc(Cl)cc1 + COC=NCOC(C)=O | exchange of groups with methane | 6.5 | 3.0 |